Enthalpies of homolysis (computed, gas phase, 298.15 K, ±0.5 kcal/mol)

**C=Cc1csc(C(=O)OC)n1**

{"bond": "C-C", "radicals_formed": "vinyl radical ([CH]=C) + COC(=O)c1n[c]cs1", "enthalpy_of_homolysis_kcal_per_mol": 119.9}
{"bond": "C-C", "radicals_formed": "C=Cc1cs[c]n1 + CO[C]=O", "enthalpy_of_homolysis_kcal_per_mol": 103.4}
{"bond": "C-O", "radicals_formed": "C=Cc1csc([C]=O)n1 + methoxy radical (C[O])", "enthalpy_of_homolysis_kcal_per_mol": 99.9}
{"bond": "C-O", "radicals_formed": "C=Cc1csc(C([O])=O)n1 + methyl radical ([CH3])", "enthalpy_of_homolysis_kcal_per_mol": 89.3}
{"bond": "C-H", "radicals_formed": "[CH]=Cc1csc(C(=O)OC)n1 + hydrogen atom ([H])", "enthalpy_of_homolysis_kcal_per_mol": 112.4}
{"bond": "C-H", "radicals_formed": "C=[C]c1csc(C(=O)OC)n1 + hydrogen atom ([H])", "enthalpy_of_homolysis_kcal_per_mol": 110.6}
{"bond": "C-H", "radicals_formed": "C=Cc1[c]sc(C(=O)OC)n1 + hydrogen atom ([H])", "enthalpy_of_homolysis_kcal_per_mol": 118.4}
{"bond": "C-H", "radicals_formed": "[CH2]OC(=O)c1nc(C=C)cs1 + hydrogen atom ([H])", "enthalpy_of_homolysis_kcal_per_mol": 99.4}

**OC(S)Cc1ccccc1**

{"bond": "C-O", "radicals_formed": "hydroxyl radical ([OH]) + S[CH]Cc1ccccc1", "enthalpy_of_homolysis_kcal_per_mol": 91.1}
{"bond": "C-S", "radicals_formed": "O[CH]Cc1ccccc1 + sulfanyl radical ([SH])", "enthalpy_of_homolysis_kcal_per_mol": 72.7}
{"bond": "C-C", "radicals_formed": "O[CH]S + benzyl radical ([CH2]c1ccccc1)", "enthalpy_of_homolysis_kcal_per_mol": 73.0}
{"bond": "C-C", "radicals_formed": "[CH2]C(O)S + phenyl radical ([c]1ccccc1)", "enthalpy_of_homolysis_kcal_per_mol": 103.1}
{"bond": "O-H", "radicals_formed": "[O]C(S)Cc1ccccc1 + hydrogen atom ([H])", "enthalpy_of_homolysis_kcal_per_mol": 104.0}
{"bond": "C-H", "radicals_formed": "O[C](S)Cc1ccccc1 + hydrogen atom ([H])", "enthalpy_of_homolysis_kcal_per_mol": 91.9}
{"bond": "S-H", "radicals_formed": "OC([S])Cc1ccccc1 + hydrogen atom ([H])", "enthalpy_of_homolysis_kcal_per_mol": 88.1}
{"bond": "C-H", "radicals_formed": "OC(S)[CH]c1ccccc1 + hydrogen atom ([H])", "enthalpy_of_homolysis_kcal_per_mol": 90.4}
{"bond": "C-H", "radicals_formed": "OC(S)Cc1[c]cccc1 + hydrogen atom ([H])", "enthalpy_of_homolysis_kcal_per_mol": 112.6}
{"bond": "C-H", "radicals_formed": "OC(S)Cc1c[c]ccc1 + hydrogen atom ([H])", "enthalpy_of_homolysis_kcal_per_mol": 112.5}
{"bond": "C-H", "radicals_formed": "OC(S)Cc1cc[c]cc1 + hydrogen atom ([H])", "enthalpy_of_homolysis_kcal_per_mol": 112.8}

**CN(C)c1cccc(NCC#N)c1**

{"bond": "C-N", "radicals_formed": "methyl radical ([CH3]) + C[N]c1cccc(NCC#N)c1", "enthalpy_of_homolysis_kcal_per_mol": 70.0}
{"bond": "C-N", "radicals_formed": "C[N]C + N#CCNc1c[c]ccc1", "enthalpy_of_homolysis_kcal_per_mol": 95.2}
{"bond": "C-N", "radicals_formed": "CN(C)c1c[c]ccc1 + N#CC[NH]", "enthalpy_of_homolysis_kcal_per_mol": 101.6}
{"bond": "C-N", "radicals_formed": "CN(C)c1cccc([NH])c1 + [CH2]C#N", "enthalpy_of_homolysis_kcal_per_mol": 63.8}
{"bond": "C-C", "radicals_formed": "[CH2]Nc1cccc(N(C)C)c1 + [C]#N", "enthalpy_of_homolysis_kcal_per_mol": 109.1}
{"bond": "C-H", "radicals_formed": "[CH2]N(C)c1cccc(NCC#N)c1 + hydrogen atom ([H])", "enthalpy_of_homolysis_kcal_per_mol": 90.4}
{"bond": "C-H", "radicals_formed": "CN(C)c1[c]ccc(NCC#N)c1 + hydrogen atom ([H])", "enthalpy_of_homolysis_kcal_per_mol": 112.4}
{"bond": "C-H", "radicals_formed": "CN(C)c1c[c]cc(NCC#N)c1 + hydrogen atom ([H])", "enthalpy_of_homolysis_kcal_per_mol": 112.3}
{"bond": "C-H", "radicals_formed": "CN(C)c1cc[c]c(NCC#N)c1 + hydrogen atom ([H])", "enthalpy_of_homolysis_kcal_per_mol": 113.8}
{"bond": "N-H", "radicals_formed": "CN(C)c1cccc([N]CC#N)c1 + hydrogen atom ([H])", "enthalpy_of_homolysis_kcal_per_mol": 88.2}
{"bond": "C-H", "radicals_formed": "CN(C)c1cccc(N[CH]C#N)c1 + hydrogen atom ([H])", "enthalpy_of_homolysis_kcal_per_mol": 81.4}
{"bond": "C-H", "radicals_formed": "CN(C)c1[c]c(NCC#N)ccc1 + hydrogen atom ([H])", "enthalpy_of_homolysis_kcal_per_mol": 110.9}